## Geometry, computed (gas phase, Å, at the energy minimum)

### O=[N+]([O-])N1CCN(F)CC1, C4H8FN3O2

18
O=[N+]([O-])N1CCN(F)CC1
H -1.626 1.067 0.800
H -2.537 -0.439 0.524
H 1.475 -1.237 -0.064
H -0.960 -1.155 -1.205
H 0.482 0.997 1.788
C -0.954 -0.111 -0.881
C 0.600 -0.057 1.515
F -1.288 -0.508 2.711
H 2.221 0.351 0.176
N 0.411 0.408 -0.849
N 1.004 0.510 -2.104
C -1.549 0.015 0.508
C 1.279 -0.186 0.166
H 1.193 -0.564 2.272
N -0.693 -0.718 1.428
O 2.222 0.542 -2.140
O 0.256 0.607 -3.062
H -1.533 0.477 -1.584

Rotational constants (GHz): 3.513, 0.802, 0.674

### N#CC[C@@](O)([SiH3])C#N, C4H6N2OSi

14
N#CC[C@@](O)([SiH3])C#N
H 1.607 0.462 -0.822
C -0.983 1.113 -0.679
H 0.686 -0.478 2.546
H -1.220 1.042 2.471
C -0.334 0.024 0.069
N -1.477 1.996 -1.240
N 0.302 -1.554 -2.905
H 1.492 -1.119 -0.030
C 0.640 -1.034 -1.929
O -1.208 -1.077 0.239
H -1.481 -1.401 -0.628
H 0.971 1.781 1.719
Si 0.044 0.643 1.842
C 0.961 -0.398 -0.652

Rotational constants (GHz): 2.488, 1.274, 1.043

### N[C@@H]1CC[C@@H]2C[C@@]2(CCc2nnsn2)[C@@H](S)C1, C11H18N4S2

35
N[C@@H]1CC[C@@H]2C[C@@]2(CCc2nnsn2)[C@@H](S)C1
H 2.100 1.951 0.713
H -2.375 -0.418 -3.662
H -0.659 2.122 -0.597
H 0.525 2.625 1.339
N 0.782 -2.589 2.517
C 0.416 0.573 0.387
H 2.219 -0.198 -0.504
H -0.273 0.235 -3.589
H 0.406 -0.751 -2.324
S -2.128 1.282 1.382
H 1.032 -1.435 -0.148
N -0.055 -2.834 3.471
C 1.291 -1.315 2.598
H -0.897 -0.727 1.542
H -1.450 1.579 2.498
C -0.128 0.183 -2.508
C -1.524 0.050 -1.856
C 0.323 1.667 -0.631
C 1.473 -0.511 0.228
C 0.728 1.384 -2.047
H -3.250 -0.925 -2.390
N -2.305 -0.826 -2.739
H 1.788 1.153 -2.156
H -1.063 -1.615 -0.615
H -2.605 -0.891 -0.256
H -1.978 1.044 -1.772
C -1.561 -0.653 -0.480
C -0.955 0.033 0.764
S -0.181 -1.489 4.430
H 2.707 0.078 1.910
C 2.213 -0.818 1.539
C 1.019 1.934 0.670
N 0.867 -0.573 3.604
H 0.533 2.255 -2.674
H 2.968 -1.582 1.356

Rotational constants (GHz): 0.644, 0.264, 0.251

### N[C@@H]1CC[C@@H]2C[C@@]2(CCc2nnsn2)[C@H](S)C1, C11H18N4S2

35
N[C@@H]1CC[C@@H]2C[C@@]2(CCc2nnsn2)[C@H](S)C1
H 0.995 -0.380 -1.438
H -0.216 1.374 2.365
C -0.788 -1.997 -0.182
C 0.163 0.193 0.471
C -0.083 1.445 1.295
H -0.735 -1.179 1.817
H 0.449 2.327 0.965
H -2.756 -0.075 -2.343
C 2.926 1.435 0.740
H -2.724 -3.303 -1.225
H 1.913 -1.302 2.245
H -2.796 -1.203 -0.006
C -1.905 -0.123 -1.660
H 0.866 1.347 -1.184
N -2.558 -2.439 -1.724
C 1.116 0.405 -0.692
S 3.358 3.425 1.929
H -1.219 1.934 -1.466
H -3.440 -2.160 -2.135
C 2.612 0.444 -0.325
H -1.890 0.357 1.057
H -0.085 -2.173 -0.999
N 2.971 1.054 2.060
H 2.935 -0.536 0.014
S 1.371 -2.222 1.435
C -1.177 0.885 0.438
N 3.202 2.056 2.845
C -0.081 -1.221 0.945
H 3.178 0.709 -1.217
N 3.128 2.717 0.494
C -2.072 -1.401 -0.807
C -1.797 1.213 -0.888
H -2.786 1.649 -0.740
H -1.047 -2.986 0.206
H -1.026 -0.267 -2.290

Rotational constants (GHz): 0.770, 0.238, 0.206

### N[C@@H]1CC[C@@H]2C[C@]2(CCc2nnsn2)[C@H](S)C1, C11H18N4S2

35
N[C@@H]1CC[C@@H]2C[C@]2(CCc2nnsn2)[C@H](S)C1
H 1.200 -1.734 2.282
C 1.235 -0.811 0.246
H 0.450 1.003 3.022
C 0.282 -0.054 1.145
C 1.082 2.353 1.487
H -0.190 -2.231 -2.610
H 1.976 0.565 2.279
H -3.156 1.211 1.557
C 0.592 -1.503 1.419
H -2.951 -0.225 -0.163
H 2.265 -0.520 0.425
S -2.036 0.853 2.195
C 1.776 2.361 0.167
N 3.084 2.223 0.043
S 3.392 2.232 -1.542
C 0.973 0.938 2.066
H -1.005 1.260 0.067
N 1.829 2.420 -2.042
H -1.295 -0.066 -2.045
N -2.577 -1.675 -2.258
C -1.512 -0.998 -1.514
H -3.435 -1.140 -2.214
H 0.092 2.786 1.361
H 1.640 2.982 2.179
H -0.439 -2.773 -0.962
H 1.844 -1.874 -1.463
H -0.180 -2.228 1.209
C -1.107 0.362 0.681
H -2.777 -2.570 -1.827
H -2.061 -1.570 0.499
N 1.061 2.474 -1.000
H 1.149 -0.312 -1.824
C -1.949 -0.654 -0.087
C 1.025 -1.201 -1.198
C -0.278 -1.883 -1.580

Rotational constants (GHz): 0.536, 0.310, 0.247

### N[C@@H]1CC[C@H]2C[C@@]2(CCc2nnsn2)[C@@H](S)C1, C11H18N4S2

35
N[C@@H]1CC[C@H]2C[C@@]2(CCc2nnsn2)[C@@H](S)C1
H -3.275 0.545 1.919
H -1.751 -2.380 0.298
S 1.325 -2.814 -2.864
C -1.147 0.279 0.882
C 1.615 0.909 -0.789
C 1.005 2.290 -0.614
N 0.154 -1.657 -2.985
C -0.095 -2.591 -0.996
H 1.053 -2.341 1.511
H 1.899 -0.302 2.504
C 1.321 0.260 1.784
H 1.396 2.765 0.290
H -1.646 -0.164 0.020
H -0.792 3.402 -0.595
C -0.524 2.342 -0.581
C 0.050 -1.921 1.412
H -0.723 -3.774 0.630
C 1.439 -0.095 0.325
S -2.194 -0.117 2.346
N -1.198 1.740 -1.728
H -0.643 2.255 1.572
C -1.129 1.795 0.710
C -0.718 -2.721 0.352
H -0.995 0.750 -1.808
H 1.187 1.302 2.033
C 0.178 -0.440 1.095
N 0.935 -3.324 -1.382
N -0.542 -1.651 -1.892
H 1.240 0.472 -1.718
H 2.043 -0.979 0.146
H -0.450 -2.065 2.370
H -0.885 2.171 -2.588
H 1.343 2.906 -1.453
H 2.691 1.034 -0.934
H -2.169 2.122 0.727

Rotational constants (GHz): 0.563, 0.328, 0.269